Calculated acidities (gas phase, 298.15 K, from a machine-learned potential, ±0.6 kcal/mol):

**CC(=O)C[SiH3]**

ion formed: atom, deprotonation enthalpy (kcal/mol)
CC(=O)[CH-][SiH3]: C, 354.1

**O=C(O)C(=O)CS**

O=C([O-])C(=O)CS: O, 328.8
O=C(O)C(=O)[CH-]S: C, 329.7
O=C(O)C(=O)C[S-]: S, 332.6

**C=CCC(C=C)OC=CB(O)O**

C=CCC(C=C)OC=CB([O-])O: O, 359.6

**COC1CCN(NC(C)=O)C(=O)C1**

COC1CCN([N-]C(C)=O)C(=O)C1: N, 348.0
COC1[CH-]C(=O)N(NC(C)=O)CC1: C, 356.9
[CH2-]C(=O)NN1CCC(OC)CC1=O: C, 367.3

**C#CCNC(=O)C(N)S(C)(=O)=O**

C#CC[N-]C(=O)C(N)S(C)(=O)=O: N, 339.5
C#CCNC(=O)[C-](N)S(C)(=O)=O: C, 345.8
C#CCNC(=O)C(N)S([CH2-])(=O)=O: C, 355.3
[C-]#CCNC(=O)C(N)S(C)(=O)=O: C, 362.3

**C#Cc1cccc(C=CB(O)O)c1**

C#Cc1cccc(C=CB([O-])O)c1: O, 351.7
[C-]#Cc1cccc(C=CB(O)O)c1: C, 367.3

**COC(=O)c1cnc(S(C)(=O)=O)cn1**

[CH2-]S(=O)(=O)c1cnc(C(=O)OC)cn1: C, 353.3

**O=C(Cc1ccccc1)Nc1cccc(Cl)c1**

O=C(Cc1ccccc1)[N-]c1cccc(Cl)c1: N, 341.3
O=C([CH-]c1ccccc1)Nc1cccc(Cl)c1: C, 351.3

**CC(=O)c1nnoc1Cl**

[CH2-]C(=O)c1nnoc1Cl: C, 352.7

**O=C(CNNc1ccn[nH]1)c1nc2ccncc2[nH]1**

O=C(CNNc1ccn[nH]1)c1nc2ccncc2[n-]1: N, 321.7
O=C([CH-]NNc1ccn[nH]1)c1nc2ccncc2[nH]1: C, 330.1
O=C(CNNc1ccn[n-]1)c1nc2ccncc2[nH]1: N, 333.6
O=C(CN[N-]c1ccn[nH]1)c1nc2ccncc2[nH]1: N, 342.0
O=C(C[N-]Nc1ccn[nH]1)c1nc2ccncc2[nH]1: N, 347.1